# Effects of one substituent (computed, isolated molecules, 298.15 K, ±0.4 kcal/mol)

## Bond dissociation enthalpy

substituent      molecule                         product                                bond dissociation enthalpy (kcal/mol)
fluoro           O=C(NCF)c1cccc(Br)c1             O=[C]c1cccc(Br)c1 + [NH]CF             95.1
chloro           O=C(NCCl)c1cccc(Br)c1            O=[C]c1cccc(Br)c1 + [NH]CCl            95.6
nitro            O=C(NC[N+](=O)[O-])c1cccc(Br)c1  O=[C]c1cccc(Br)c1 + [NH]C[N+](=O)[O-]  95.8
bromo            O=C(NCBr)c1cccc(Br)c1            O=[C]c1cccc(Br)c1 + [NH]CBr            96.0
carbamoyl        NC(=O)CNC(=O)c1cccc(Br)c1        [NH]CC(N)=O + O=[C]c1cccc(Br)c1        96.0
cyano            N#CCNC(=O)c1cccc(Br)c1           N#CC[NH] + O=[C]c1cccc(Br)c1           96.2
H                CNC(=O)c1cccc(Br)c1              C[NH] + O=[C]c1cccc(Br)c1              96.6
hydroxymethyl    O=C(NCCO)c1cccc(Br)c1            O=[C]c1cccc(Br)c1 + [NH]CCO            96.6
ethynyl          C#CCNC(=O)c1cccc(Br)c1           C#CC[NH] + O=[C]c1cccc(Br)c1           96.7
mercapto         O=C(NCS)c1cccc(Br)c1             O=[C]c1cccc(Br)c1 + [NH]CS             96.7
methyl           CCNC(=O)c1cccc(Br)c1             CC[NH] + O=[C]c1cccc(Br)c1             96.7
ethyl            CCCNC(=O)c1cccc(Br)c1            CCC[NH] + O=[C]c1cccc(Br)c1            96.8
methylthio       CSCNC(=O)c1cccc(Br)c1            CSC[NH] + O=[C]c1cccc(Br)c1            96.9
cyclopropyl      O=C(NCC1CC1)c1cccc(Br)c1         O=[C]c1cccc(Br)c1 + [NH]CC1CC1         96.9
tert-butyl       CC(C)(C)CNC(=O)c1cccc(Br)c1      CC(C)(C)C[NH] + O=[C]c1cccc(Br)c1      97.0
isopropyl        CC(C)CNC(=O)c1cccc(Br)c1         CC(C)C[NH] + O=[C]c1cccc(Br)c1         97.0
vinyl            C=CCNC(=O)c1cccc(Br)c1           C=CC[NH] + O=[C]c1cccc(Br)c1           97.0
trifluoromethyl  O=C(NCC(F)(F)F)c1cccc(Br)c1      O=[C]c1cccc(Br)c1 + [NH]CC(F)(F)F      97.0
amino            NCNC(=O)c1cccc(Br)c1             [NH]CN + O=[C]c1cccc(Br)c1             97.0
methoxy          COCNC(=O)c1cccc(Br)c1            COC[NH] + O=[C]c1cccc(Br)c1            97.2
carboxy          O=C(O)CNC(=O)c1cccc(Br)c1        [NH]CC(=O)O + O=[C]c1cccc(Br)c1        97.2
phenyl           O=C(NCc1ccccc1)c1cccc(Br)c1      O=[C]c1cccc(Br)c1 + [NH]Cc1ccccc1      97.3
dimethylamino    CN(C)CNC(=O)c1cccc(Br)c1         CN(C)C[NH] + O=[C]c1cccc(Br)c1         97.3
methoxycarbonyl  COC(=O)CNC(=O)c1cccc(Br)c1       COC(=O)C[NH] + O=[C]c1cccc(Br)c1       97.4
formyl           O=CCNC(=O)c1cccc(Br)c1           [NH]CC=O + O=[C]c1cccc(Br)c1           97.8
aminomethyl      NCCNC(=O)c1cccc(Br)c1            [NH]CCN + O=[C]c1cccc(Br)c1            97.8
hydroxy          O=C(NCO)c1cccc(Br)c1             O=[C]c1cccc(Br)c1 + [NH]CO             97.9
methylsulfonyl   CS(=O)(=O)CNC(=O)c1cccc(Br)c1    CS(=O)(=O)C[NH] + O=[C]c1cccc(Br)c1    98.0
acetyl           CC(=O)CNC(=O)c1cccc(Br)c1        CC(=O)C[NH] + O=[C]c1cccc(Br)c1        98.1
benzyl           O=C(NCCc1ccccc1)c1cccc(Br)c1     O=[C]c1cccc(Br)c1 + [NH]CCc1ccccc1     98.7
acetoxy          CC(=O)OCNC(=O)c1cccc(Br)c1       CC(=O)OC[NH] + O=[C]c1cccc(Br)c1       98.8
acetamido        CC(=O)NCNC(=O)c1cccc(Br)c1       CC(=O)NC[NH] + O=[C]c1cccc(Br)c1       99.6

## Deprotonation enthalpy

substituent      molecule              product                  deprotonation enthalpy (kcal/mol)
nitro            CC(CC#N)[N+](=O)[O-]  C[C-](CC#N)[N+](=O)[O-]  344.2
peroxycarboxy    CC(CC#N)C(=O)OO       C[C-](CC#N)C(=O)OO       347.2
formyl           CC(C=O)CC#N           C[C-](C=O)CC#N           351.1
acetyl           CC(=O)C(C)CC#N        CC(=O)[C-](C)CC#N        355.9
carboxy          CC(CC#N)C(=O)O        C[C-](CC#N)C(=O)O        356.3
methylsulfonyl   CC(CC#N)S(C)(=O)=O    C[C-](CC#N)S(C)(=O)=O    357.0
methoxycarbonyl  COC(=O)C(C)CC#N       COC(=O)[C-](C)CC#N       359.8
cyano            CC(C#N)CC#N           C[C-](C#N)CC#N           362.1
carbamoyl        CC(CC#N)C(N)=O        C[C-](CC#N)C(N)=O        362.9

## Proton affinity

substituent    molecule                         product                              proton affinity (kcal/mol)
4-cyanophenyl  N#Cc1ccc(CC(=O)SCO)cc1           N#Cc1ccc(CC(=[OH+])SCO)cc1           196.0
4-nitrophenyl  O=C(Cc1ccc([N+](=O)[O-])cc1)SCO  O=[N+]([O-])c1ccc(CC(=[OH+])SCO)cc1  196.5
fluoromethyl   O=C(CCF)SCO                      OCSC(=[OH+])CCF                      197.7
mercapto       O=C(CS)SCO                       OCSC(=[OH+])CS                       197.7
H              CC(=O)SCO                        CC(=[OH+])SCO                        198.6
oxiranyl       O=C(CC1CO1)SCO                   OCSC(=[OH+])CC1CO1                   205.4